Enthalpies of isomers of C7H13NO, computed (isolated molecules, 298.15 K, from a machine-learned potential, ±0.8 kJ/mol):

{"isomer": "CCC/N=C/CC(C)=O", "enthalpy_above_the_lowest_of_these_kj_per_mol": 0}
{"isomer": "CCC/N=C\\CC(C)=O", "enthalpy_above_the_lowest_of_these_kj_per_mol": 17}